Computed positions (Å), relaxed molecules. Atoms in the order of the SMILES, hydrogens last

CO[C@@](O)(CN(C)C)[S@](C)=O

atom x y z
C1 2.209 2.130 0.479
O2 1.190 1.203 0.843
C3 1.038 0.086 0.025
O4 2.212 -0.584 -0.219
C5 0.016 -0.828 0.672
N6 -1.353 -0.357 0.524
C7 -1.696 0.698 1.469
C8 -2.278 -1.469 0.688
S9 0.479 0.690 -1.687
C10 -0.178 -0.843 -2.346
O11 1.822 0.831 -2.356
H12 1.968 2.648 -0.450
H13 3.170 1.630 0.374
H14 2.258 2.844 1.295
H15 2.566 -0.198 -1.053
H16 0.308 -0.958 1.725
H17 0.105 -1.797 0.185
H18 -1.628 0.348 2.510
H19 -1.031 1.544 1.346
H20 -2.720 1.019 1.280
H21 -3.296 -1.116 0.537
H22 -2.067 -2.244 -0.050
H23 -2.215 -1.920 1.688
H24 -0.276 -0.670 -3.416
H25 0.542 -1.638 -2.164
H26 -1.145 -1.048 -1.898

Angles: C1–O2–C3 117°, O2–C3–O4 114°, O2–C3–C5 108°, O2–C3–S9 108°, O4–C3–C5 111°, O4–C3–S9 104°, C5–C3–S9 112°, C3–C5–N6 113°, C5–N6–C7 113°, C5–N6–C8 110°, C7–N6–C8 109°, C3–S9–C10 100°, C3–S9–O11 100°, C10–S9–O11 104°

O=C(O)C[C@@H](CF)C(=O)O

atom x y z
O1 1.836 -1.615 -0.154
C2 1.834 -0.499 -0.604
O3 2.732 -0.074 -1.509
C4 0.882 0.595 -0.208
C5 -0.314 0.043 0.543
C6 -1.141 1.134 1.192
F7 -1.635 1.988 0.216
C8 -1.171 -0.791 -0.384
O9 -1.003 -0.905 -1.567
O10 -2.173 -1.398 0.282
H11 3.310 -0.825 -1.694
H12 1.434 1.295 0.422
H13 0.571 1.135 -1.099
H14 0.024 -0.624 1.340
H15 -1.989 0.717 1.731
H16 -0.524 1.725 1.868
H17 -2.672 -1.900 -0.375

Angles: O1–C2–O3 123°, O1–C2–C4 125°, O3–C2–C4 112°, C2–C4–C5 111°, C4–C5–C6 112°, C4–C5–C8 110°, C6–C5–C8 110°, C5–C6–F7 110°, C5–C8–O9 125°, C5–C8–O10 112°, O9–C8–O10 123°

NC/C=C/C=C/c1ccc(Cl)cc1

atom x y z
N1 0.719 2.190 -4.706
C2 0.475 0.810 -4.287
C3 -0.084 0.793 -2.903
C4 0.461 0.114 -1.883
C5 -0.090 0.092 -0.544
C6 0.462 -0.603 0.466
C7 -0.034 -0.688 1.839
C8 -1.139 0.040 2.299
C9 -1.584 -0.080 3.606
C10 -0.920 -0.936 4.478
Cl11 -1.473 -1.085 6.111
C12 0.180 -1.667 4.056
C13 0.614 -1.535 2.742
H14 1.443 2.602 -4.132
H15 1.047 2.218 -5.662
H16 1.363 0.168 -4.324
H17 -0.257 0.388 -4.978
H18 -0.976 1.387 -2.740
H19 1.364 -0.465 -2.054
H20 -0.995 0.667 -0.385
H21 1.362 -1.175 0.259
H22 -1.660 0.713 1.634
H23 -2.436 0.485 3.953
H24 0.686 -2.327 4.745
H25 1.472 -2.106 2.410

Angles: N1–C2–C3 110°, C2–C3–C4 124°, C3–C4–C5 124°, C4–C5–C6 123°, C5–C6–C7 127°, C6–C7–C8 123°, C6–C7–C13 119°, C8–C7–C13 118°, C7–C8–C9 121°, C8–C9–C10 119°, C9–C10–Cl11 119°, C9–C10–C12 121°, Cl11–C10–C12 120°, C10–C12–C13 119°, C7–C13–C12 122°

F[C@@H](Br)CC1CCC1

atom x y z
F1 3.410 0.676 0.327
C2 2.217 0.124 0.696
Br3 2.103 0.199 2.638
C4 1.081 0.861 0.041
C5 -0.267 0.223 0.287
C6 -1.471 0.717 -0.546
C7 -1.972 -0.742 -0.597
C8 -0.533 -1.196 -0.270
H9 2.242 -0.935 0.455
H10 1.295 0.855 -1.033
H11 1.097 1.900 0.376
H12 -0.514 0.253 1.348
H13 -1.144 1.054 -1.530
H14 -2.118 1.473 -0.106
H15 -2.648 -0.957 0.228
H16 -2.419 -1.095 -1.524
H17 -0.398 -2.046 0.396
H18 0.040 -1.363 -1.185

Angles: F1–C2–Br3 108°, F1–C2–C4 110°, Br3–C2–C4 112°, C2–C4–C5 113°, C4–C5–C6 118°, C4–C5–C8 119°, C6–C5–C8 88°, C5–C6–C7 88°, C6–C7–C8 88°, C5–C8–C7 88°

C=C(CO/C=C/c1ccc(C#N)cc1)C(F)F

atom x y z
C1 2.794 -1.220 1.403
C2 1.858 -1.091 2.338
C3 1.255 0.220 2.766
O4 1.547 1.280 1.876
C5 0.824 1.341 0.733
C6 -0.105 0.474 0.306
C7 -0.833 0.635 -0.953
C8 -1.425 -0.493 -1.535
C9 -2.104 -0.409 -2.740
C10 -2.208 0.820 -3.391
C11 -2.908 0.917 -4.637
N12 -3.475 0.994 -5.645
C13 -1.640 1.960 -2.816
C14 -0.969 1.866 -1.608
C15 1.328 -2.297 3.036
F16 1.393 -2.133 4.386
F17 0.005 -2.462 2.737
H18 3.169 -0.361 0.868
H19 3.193 -2.191 1.150
H20 1.676 0.520 3.724
H21 0.174 0.118 2.893
H22 1.107 2.214 0.162
H23 -0.313 -0.427 0.866
H24 -1.341 -1.448 -1.036
H25 -2.551 -1.287 -3.181
H26 -1.740 2.914 -3.313
H27 -0.565 2.764 -1.163
H28 1.852 -3.215 2.774

Angles: C1–C2–C3 125°, C1–C2–C15 120°, C3–C2–C15 115°, C2–C3–O4 113°, C3–O4–C5 117°, O4–C5–C6 128°, C5–C6–C7 123°, C6–C7–C8 119°, C6–C7–C14 123°, C8–C7–C14 118°, C7–C8–C9 121°, C8–C9–C10 120°, C9–C10–C11 120°, C9–C10–C13 120°, C11–C10–C13 120°, C10–C11–N12 180°, C10–C13–C14 120°, C7–C14–C13 121°, C2–C15–F16 110°, C2–C15–F17 110°, F16–C15–F17 106°

CCSSCS

atom x y z
C1 -1.041 -1.700 -1.166
C2 0.149 -0.763 -1.175
S3 1.147 -0.855 0.345
S4 -0.109 -0.117 1.759
C5 0.415 1.615 1.899
S6 0.292 2.632 0.415
H7 -0.721 -2.733 -1.039
H8 -1.717 -1.447 -0.351
H9 -1.591 -1.619 -2.103
H10 -0.155 0.271 -1.322
H11 0.858 -1.028 -1.961
H12 -0.261 2.053 2.633
H13 1.428 1.655 2.291
H14 1.305 2.034 -0.225

Angles: C1–C2–S3 113°, C2–S3–S4 103°, S3–S4–C5 103°, S4–C5–S6 117°